**Bonds broken and formed, calculated (gas phase, 298.15 K, bond dissociation enthalpies in kcal/mol, machine-learned potential, ±0.5 kcal/mol)**

CC(=O)CSSCC1CO1 + N → CC(=O)CSSCN + C1CO1
Broken: C-C in CC(=O)CSSCC1CO1 92.0, N-H in N 107.2
Formed: C-N in CC(=O)CSSCN 83.2, C-H in C1CO1 103.9
ΔH = 199.2 - 187.1 = 12.1 kcal/mol

CC(=O)OCSSCBr + F → CC(=O)OCSSCF + Br
Broken: C-Br in CC(=O)OCSSCBr 63.9, F-H in F 136.3
Formed: C-F in CC(=O)OCSSCF 106.4, Br-H in Br 87.2
ΔH = 200.2 - 193.6 = 6.6 kcal/mol